**Vibrations (computed, isolated molecules, harmonic)**

C[C@H]1C[C@@](SCCl)(N(C)C)CCS1, C9H18ClNS2

Vibrational wavenumbers, cm⁻¹: 51, 77, 87, 98, 117, 175, 197, 202, 226, 232, 244, 265, 295, 309, 324, 348, 371, 400, 418, 442, 459, 497, 553, 587, 674, 683, 723, 753, 788, 843, 880, 893, 932, 964, 1002, 1025, 1062, 1072, 1084, 1111, 1120, 1146, 1168, 1177, 1184, 1199, 1226, 1248, 1263, 1298, 1304, 1312, 1326, 1352, 1369, 1395, 1413, 1438, 1448, 1468, 1471, 1474, 1489, 1499, 1504, 1506, 1509, 1522, 1530, 2959, 2979, 3020, 3035, 3044, 3051, 3070, 3077, 3088, 3095, 3101, 3111, 3112, 3124, 3126, 3145, 3151, 3192
Zero-point energy: 696 kJ/mol
Entropy at 298.15 K (vibrations below 60 cm^-1 counted as 60): 511.1 J/(mol K)
Rotational constants (GHz): 0.625, 0.469, 0.341

C[C@H]1C[C@H](Sc2ccnnc2)C[C@H]2N[C@@H](O)N(C)[C@]2(Cl)[C@H]1C(F)F, C15H21ClF2N4OS

Vibrational wavenumbers, cm⁻¹: 13, 32, 48, 81, 91, 104, 108, 113, 132, 153, 179, 187, 201, 203, 220, 243, 264, 270, 277, 286, 293, 314, 322, 349, 373, 376, 392, 394, 410, 423, 465, 488, 508, 528, 536, 565, 568, 597, 622, 666, 691, 708, 748, 757, 761, 828, 841, 853, 859, 888, 923, 933, 937, 968, 991, 1002, 1009, 1024, 1036, 1049, 1064, 1067, 1084, 1090, 1113, 1120, 1130, 1134, 1149, 1152, 1153, 1172, 1176, 1183, 1211, 1228, 1237, 1269, 1280, 1292, 1298, 1309, 1318, 1331, 1344, 1351, 1363, 1372, 1374, 1384, 1405, 1407, 1414, 1419, 1429, 1445, 1448, 1465, 1477, 1478, 1482, 1495, 1499, 1506, 1517, 1522, 1574, 1595, 2991, 3027, 3042, 3044, 3045, 3056, 3058, 3065, 3069, 3102, 3104, 3115, 3119, 3137, 3139, 3142, 3188, 3198, 3203, 3591, 3777
Zero-point energy: 955 kJ/mol
Entropy at 298.15 K (vibrations below 60 cm^-1 counted as 60): 650.7 J/(mol K)
Rotational constants (GHz): 0.385, 0.129, 0.111

C[C@H]1C[C@H](Sc2ccnnc2)C[C@@H]2N[C@H](O)N(C)[C@@]2(Cl)[C@H]1C(F)F, C15H21ClF2N4OS

Vibrational wavenumbers, cm⁻¹: 4, 20, 43, 55, 79, 88, 95, 123, 143, 156, 171, 177, 189, 195, 212, 237, 248, 256, 283, 294, 302, 304, 326, 336, 368, 378, 387, 404, 418, 438, 458, 484, 503, 532, 544, 564, 574, 625, 634, 666, 689, 733, 749, 759, 771, 784, 805, 850, 858, 878, 921, 930, 934, 978, 991, 1000, 1013, 1022, 1031, 1060, 1065, 1070, 1087, 1105, 1115, 1117, 1136, 1144, 1148, 1151, 1155, 1163, 1177, 1204, 1208, 1216, 1253, 1263, 1279, 1292, 1312, 1313, 1326, 1334, 1336, 1351, 1365, 1371, 1372, 1379, 1405, 1409, 1419, 1421, 1429, 1446, 1450, 1467, 1476, 1481, 1490, 1494, 1499, 1508, 1514, 1524, 1569, 1595, 3024, 3041, 3044, 3049, 3052, 3055, 3058, 3066, 3069, 3108, 3114, 3116, 3119, 3132, 3138, 3142, 3186, 3201, 3204, 3590, 3778
Zero-point energy: 956 kJ/mol
Entropy at 298.15 K (vibrations below 60 cm^-1 counted as 60): 657.7 J/(mol K)
Rotational constants (GHz): 0.396, 0.122, 0.108

C[C@H]1C[C@H](Sc2ccnnc2)C[C@@H]2N[C@H](O)N(C)[C@@]2(Cl)[C@@H]1C(F)F, C15H21ClF2N4OS

Vibrational wavenumbers, cm⁻¹: 16, 29, 46, 69, 78, 92, 100, 120, 148, 166, 173, 186, 193, 221, 232, 237, 249, 251, 281, 286, 298, 319, 336, 349, 370, 376, 384, 414, 435, 451, 482, 499, 513, 525, 549, 556, 581, 596, 666, 672, 688, 704, 748, 749, 759, 787, 851, 855, 860, 900, 927, 931, 939, 984, 992, 1012, 1013, 1021, 1030, 1062, 1065, 1083, 1098, 1113, 1117, 1128, 1132, 1149, 1152, 1156, 1160, 1174, 1182, 1188, 1196, 1216, 1241, 1267, 1271, 1294, 1306, 1310, 1316, 1323, 1331, 1341, 1358, 1369, 1372, 1378, 1404, 1407, 1409, 1422, 1426, 1446, 1460, 1468, 1479, 1480, 1498, 1499, 1506, 1507, 1525, 1526, 1571, 1595, 3020, 3023, 3033, 3036, 3040, 3057, 3060, 3065, 3082, 3088, 3104, 3105, 3107, 3135, 3169, 3174, 3189, 3202, 3204, 3532, 3742
Zero-point energy: 957 kJ/mol
Entropy at 298.15 K (vibrations below 60 cm^-1 counted as 60): 651.8 J/(mol K)
Rotational constants (GHz): 0.391, 0.119, 0.104

C[C@H]1C[C@H](Sc2ccnnc2)C[C@@H]2N[C@@H](O)N(C)[C@]2(Cl)[C@H]1C(F)F, C15H21ClF2N4OS

Vibrational wavenumbers, cm⁻¹: 21, 38, 48, 59, 86, 94, 98, 133, 145, 164, 177, 187, 201, 207, 209, 214, 222, 256, 266, 283, 292, 308, 336, 353, 365, 379, 382, 403, 423, 429, 459, 474, 497, 507, 531, 577, 586, 636, 640, 669, 696, 702, 746, 757, 807, 820, 835, 845, 871, 888, 904, 939, 941, 973, 986, 997, 1004, 1019, 1032, 1058, 1062, 1062, 1082, 1096, 1117, 1120, 1121, 1140, 1152, 1153, 1154, 1170, 1183, 1190, 1203, 1212, 1238, 1266, 1289, 1298, 1303, 1311, 1319, 1326, 1329, 1346, 1366, 1372, 1377, 1389, 1398, 1402, 1411, 1421, 1428, 1444, 1451, 1467, 1472, 1476, 1486, 1497, 1504, 1506, 1515, 1525, 1578, 1594, 3025, 3028, 3030, 3042, 3044, 3048, 3053, 3065, 3077, 3083, 3096, 3108, 3127, 3140, 3165, 3167, 3178, 3189, 3210, 3593, 3777
Zero-point energy: 955 kJ/mol
Entropy at 298.15 K (vibrations below 60 cm^-1 counted as 60): 656.5 J/(mol K)
Rotational constants (GHz): 0.383, 0.112, 0.099

C[C@H]1C[C@H]([N+](=O)[O-])[C@@H](B(O)O)[C@H]1C(F)F, C7H12BF2NO4

Vibrational wavenumbers, cm⁻¹: 18, 40, 69, 86, 91, 109, 154, 166, 195, 226, 258, 285, 307, 359, 385, 412, 432, 467, 477, 522, 552, 593, 626, 647, 690, 743, 814, 861, 866, 887, 919, 952, 962, 969, 1000, 1031, 1035, 1057, 1099, 1115, 1150, 1153, 1192, 1216, 1226, 1255, 1278, 1311, 1328, 1345, 1353, 1377, 1391, 1404, 1409, 1411, 1422, 1427, 1443, 1490, 1507, 1516, 1608, 3033, 3048, 3053, 3075, 3077, 3106, 3109, 3114, 3128, 3164, 3873, 3877
Zero-point energy: 552 kJ/mol
Entropy at 298.15 K (vibrations below 60 cm^-1 counted as 60): 510.9 J/(mol K)
Rotational constants (GHz): 0.701, 0.581, 0.399